## Computed proton affinity by substituent (gas phase, 298.15 K, ±2 kJ/mol)

substituent: molecule; product; proton affinity (kJ/mol)
nitro: O=[N+]([O-])c1ccnc(C(F)(F)F)n1; O=[N+]([O-])c1ccnc(C(F)(F)F)[nH+]1; 799
cyano: N#Cc1ccnc(C(F)(F)F)n1; N#Cc1ccnc(C(F)(F)F)[nH+]1; 800
methylsulfonyl: CS(=O)(=O)c1ccnc(C(F)(F)F)n1; CS(=O)(=O)c1ccnc(C(F)(F)F)[nH+]1; 829
chloro: FC(F)(F)c1nccc(Cl)n1; FC(F)(F)c1nccc(Cl)[nH+]1; 831
bromo: FC(F)(F)c1nccc(Br)n1; FC(F)(F)c1nccc(Br)[nH+]1; 836
hydroxy: Oc1ccnc(C(F)(F)F)n1; Oc1ccnc(C(F)(F)F)[nH+]1; 838
carboxy: O=C(O)c1ccnc(C(F)(F)F)n1; O=C(O)c1ccnc(C(F)(F)F)[nH+]1; 844
carbamoyl: NC(=O)c1ccnc(C(F)(F)F)n1; NC(=O)c1ccnc(C(F)(F)F)[nH+]1; 845
mercapto: FC(F)(F)c1nccc(S)n1; FC(F)(F)c1nccc(S)[nH+]1; 850
acetyl: CC(=O)c1ccnc(C(F)(F)F)n1; CC(=O)c1ccnc(C(F)(F)F)[nH+]1; 855
methoxycarbonyl: COC(=O)c1ccnc(C(F)(F)F)n1; COC(=O)c1ccnc(C(F)(F)F)[nH+]1; 870
vinyl: C=Cc1ccnc(C(F)(F)F)n1; C=Cc1ccnc(C(F)(F)F)[nH+]1; 871
acetoxy: CC(=O)Oc1ccnc(C(F)(F)F)n1; CC(=O)Oc1ccnc(C(F)(F)F)[nH+]1; 873
amino: Nc1ccnc(C(F)(F)F)n1; Nc1ccnc(C(F)(F)F)[nH+]1; 877
cyclopropyl: FC(F)(F)c1nccc(C2CC2)n1; FC(F)(F)c1nccc(C2CC2)[nH+]1; 881
isopropyl: CC(C)c1ccnc(C(F)(F)F)n1; CC(C)c1ccnc(C(F)(F)F)[nH+]1; 882
tert-butyl: CC(C)(C)c1ccnc(C(F)(F)F)n1; CC(C)(C)c1ccnc(C(F)(F)F)[nH+]1; 888
phenyl: FC(F)(F)c1nccc(-c2ccccc2)n1; FC(F)(F)c1nccc(-c2ccccc2)[nH+]1; 888
benzyl: FC(F)(F)c1nccc(Cc2ccccc2)n1; FC(F)(F)c1nccc(Cc2ccccc2)[nH+]1; 900
aminomethyl: NCc1ccnc(C(F)(F)F)n1; NCc1ccnc(C(F)(F)F)[nH+]1; 905